**Calculated electron affinities of radicals (isolated molecules, 298.15 K, from a machine-learned potential, ±0.6 kcal/mol)**

radical: anion; electron affinity (kcal/mol)
CC#C[CH]C(=O)OC(=O)CP(C)C: CC#C[CH-]C(=O)OC(=O)CP(C)C; 57.8
CC#CCC(=O)OC(=O)[CH]P(C)C: CC#CCC(=O)OC(=O)[CH-]P(C)C; 63.1
CO[C](C)C=O: CO[C-](C)C=O; 30.0
[NH]CC1C=C1c1ccc(Cl)cc1: [NH-]CC1C=C1c1ccc(Cl)cc1; 24.8